Bonds broken and formed, computed (gas phase, 298.15 K, bond dissociation enthalpies in kcal/mol, ±0.5 kcal/mol):

CSC(N)C(=O)OCC#N + OO (hydrogen peroxide) -> CSC(N)C(=O)OCO + N#CO; broken C-C in CSC(N)C(=O)OCC#N 113.0, O-O in OO (hydrogen peroxide) 50.1; formed C-O in CSC(N)C(=O)OCO 100.6, C-O in N#CO 117.6; ΔH 163.1 - 218.2 = -55.1 kcal/mol